Calculated electron affinities of radicals (isolated molecules, 298.15 K, machine-learned potential, ±0.5 kcal/mol)

radical	anion	electron affinity (kcal/mol)
C[C](CCF)S(C)(=O)=O	C[C-](CCF)S(C)(=O)=O	45.7
[CH2]S(=O)(=O)C(C)CCF	[CH2-]S(=O)(=O)C(C)CCF	56.7
COC(O)C[S]	COC(O)C[S-]	56.9